**Enthalpies of isomers (computed, isolated molecules, 298.15 K)**

**C7H9FO2S (±0.9 kJ/mol)**

isomer,ΔH relative to the lowest isomer listed (kJ/mol)
C=C[C@@H](F)S/C=C/CC(=O)O,2
C=C[C@@H](F)S/C=C\CC(=O)O,0

**C10H20N2O (±1 kJ/mol)**

isomer,ΔH relative to the lowest isomer listed (kJ/mol)
OCC[C@@H]1CCC[C@@H]2NCNC[C@@H]12,14
OCC[C@@H]1CCC[C@H]2NCNC[C@@H]12,0
OCC[C@@H]1CCC[C@H]2NCNC[C@H]12,3
OCC[C@@H]1CCC[C@@H]2NCNC[C@H]12,4

**C8H14BrN2P (±0.9 kJ/mol)**

isomer,ΔH relative to the lowest isomer listed (kJ/mol)
C[P@@](CBr)[C@@H]1NCCC[C@@H]1C#N,0
C[P@@](CBr)[C@H]1NCCC[C@@H]1C#N,4
C[P@@](CBr)[C@@H]1NCCC[C@H]1C#N,5
C[P@@](CBr)[C@H]1NCCC[C@H]1C#N,11

**C6H9N (±0.7 kJ/mol)**

isomer,ΔH relative to the lowest isomer listed (kJ/mol)
CC(C)/C=C/C#N,2
CC(C)/C=C\C#N,0

**C5H6BrNO (±0.8 kJ/mol)**

isomer,ΔH relative to the lowest isomer listed (kJ/mol)
C#CC/C(CBr)=N/O,2
C#CC/C(CBr)=N\O,0

**C6H14N2O3S (±2 kJ/mol)**

isomer,ΔH relative to the lowest isomer listed (kJ/mol)
CS(=O)(=O)[C@@H]1CN(CN)CCO1,87
COCCNC(=O)[C@@H](N)[S@@](C)=O,49
C[S@@](=O)[C@@H](N)C(=O)NCCCO,0

**C10H18ClF3N3O2PS (±1.3 kJ/mol)**

isomer,ΔH relative to the lowest isomer listed (kJ/mol)
CN(CN)[C@@H]1[C@@H](C(F)(F)F)[C@H](Cl)SC[C@H]1[P@](C)C[N+](=O)[O-],0
CN(CN)[C@@H]1[C@@H](C(F)(F)F)[C@H](Cl)SC[C@@H]1[P@@](C)C[N+](=O)[O-],3
CN(CN)[C@@H]1[C@H](C(F)(F)F)[C@@H](Cl)SC[C@@H]1[P@@](C)C[N+](=O)[O-],7

**C7H17NS2 (±1.9 kJ/mol)**

isomer,ΔH relative to the lowest isomer listed (kJ/mol)
CC(C)CSSCN(C)C,0
CSCC[C@@H](S)CN(C)C,36
CSC[C@@H](CCCN)SC,6